Conformers (calculated, isolated molecules, atoms numbered as in the SMILES, hydrogens last, ±0.1 kcal/mol)

**C[C@@H]1C[C@H](S(C)(=O)=O)S1**

conformer	shape	energy above the lowest (kcal/mol)
1	C3-C4-S5-C6 -162°	0.00
2	C3-C4-S5-C6 78°	1.54

**C=CCCC#COC(C)=O**

conformer	shape	energy above the lowest (kcal/mol)
1	C1-C2-C3-C4 120°; C2-C3-C4-C5 60°; C6-O7-C8-C9 180°	0.00
2	C1-C2-C3-C4 107°; C2-C3-C4-C5 -66°; C6-O7-C8-C9 179°	0.53
3	C1-C2-C3-C4 117°; C2-C3-C4-C5 178°; C6-O7-C8-C9 180°	0.59
4	C1-C2-C3-C4 -117°; C2-C3-C4-C5 -178°; C6-O7-C8-C9 180°	0.63
5	C1-C2-C3-C4 117°; C2-C3-C4-C5 179°; C6-O7-C8-C9 -180°	0.67

**O=[N+]([O-])c1ccc(/C=C/C=C/C=C/[C@@H]2CO2)cc1**

conformer	shape	energy above the lowest (kcal/mol)
1	O1-N2-C4-C5 1°; C6-C7-C8-C9 -173°; C8-C9-C10-C11 180°; C10-C11-C12-C13 -180°; C12-C13-C14-C15 -153°	0.00
2	O1-N2-C4-C5 -1°; C6-C7-C8-C9 2°; C8-C9-C10-C11 -179°; C10-C11-C12-C13 -180°; C12-C13-C14-C15 69°	0.45
3	O1-N2-C4-C5 -1°; C6-C7-C8-C9 177°; C8-C9-C10-C11 180°; C10-C11-C12-C13 -26°; C12-C13-C14-C15 69°	3.73
4	O1-N2-C4-C5 -1°; C6-C7-C8-C9 -167°; C8-C9-C10-C11 24°; C10-C11-C12-C13 -180°; C12-C13-C14-C15 66°	3.79
5	O1-N2-C4-C5 2°; C6-C7-C8-C9 5°; C8-C9-C10-C11 1°; C10-C11-C12-C13 179°; C12-C13-C14-C15 67°	3.99